# Computed conformers (isolated molecules, atoms numbered as in the SMILES, hydrogens last, ±0.4 kJ/mol)

## C#C[C@H]1CC[C@H]2CCC[C@H](S(N)(=O)=O)C[C@@H]2C1

| conformer | shape | energy above the lowest (kJ/mol) |
| --- | --- | --- |
| 1 | C9-C10-S11-N12 -60°; C10-S11-N12-H32 -117°; C2 on C3 axial; C7 on C6 equatorial; C15 on C16 equatorial | 0.0 |
| 2 | C9-C10-S11-N12 176°; C10-S11-N12-H32 -118°; C2 on C3 axial; C7 on C6 equatorial; C15 on C16 equatorial | 0.1 |
| 3 | C9-C10-S11-N12 -67°; C10-S11-N12-H32 -116°; C2 on C3 axial; C7 on C6 equatorial; C15 on C16 equatorial | 0.2 |
| 4 | C9-C10-S11-N12 170°; C10-S11-N12-H32 -116°; C2 on C3 axial; C7 on C6 equatorial; C15 on C16 equatorial | 0.3 |
| 5 | C9-C10-S11-N12 62°; C10-S11-N12-H32 117°; C2 on C3 axial; C7 on C6 equatorial; C15 on C16 equatorial | 0.4 |

## C#C[C@H]1CC[C@H]2CCC[C@@H](S(N)(=O)=O)C[C@H]2C1

| conformer | shape | energy above the lowest (kJ/mol) |
| --- | --- | --- |
| 1 | C9-C10-S11-N12 -61°; C10-S11-N12-H32 116°; C2 on C3 equatorial; C7 on C6 axial; C15 on C16 equatorial | 0.0 |
| 2 | C9-C10-S11-N12 68°; C10-S11-N12-H32 113°; C2 on C3 axial; C7 on C6 equatorial; C15 on C16 axial | 2.2 |
| 3 | C9-C10-S11-N12 -58°; C10-S11-N12-H32 -120°; C2 on C3 axial; C7 on C6 equatorial; C15 on C16 axial | 3.0 |
| 4 | C9-C10-S11-N12 63°; C10-S11-N12-H32 -122°; C2 on C3 equatorial; C7 on C6 axial; C15 on C16 equatorial | 9.7 |
| 5 | C9-C10-S11-N12 -58°; C10-S11-N12-H32 119°; C2 on C3 equatorial; C7 on C6 axial; C15 on C16 equatorial | 10.1 |

## C#C[C@H]1CC[C@@H]2CCC[C@H](S(N)(=O)=O)C[C@@H]2C1

| conformer | shape | energy above the lowest (kJ/mol) |
| --- | --- | --- |
| 1 | C9-C10-S11-N12 -67°; C10-S11-N12-H32 -116°; C2 on C3 equatorial; C7 on C6 equatorial; C15 on C16 axial | 0.0 |
| 2 | C9-C10-S11-N12 59°; C10-S11-N12-H32 -115°; C2 on C3 equatorial; C7 on C6 equatorial; C15 on C16 axial | 0.4 |
| 3 | C9-C10-S11-N12 -65°; C10-S11-N12-H32 117°; C2 on C3 axial; C7 on C6 axial; C15 on C16 equatorial | 0.7 |
| 4 | C9-C10-S11-N12 175°; C10-S11-N12-H32 -117°; C2 on C3 axial; C7 on C6 axial; C15 on C16 equatorial | 0.9 |
| 5 | C9-C10-S11-N12 61°; C10-S11-N12-H32 -117°; C2 on C3 axial; C7 on C6 axial; C15 on C16 equatorial | 1.3 |

## CN(C)NC(=O)NC(=O)O

| conformer | shape | energy above the lowest (kJ/mol) |
| --- | --- | --- |
| 1 | C1-N2-N4-C5 103°; N2-N4-C5-O6 -169°; N4-C5-N7-C8 177°; C5-N7-C8-O9 -179°; N7-C8-O10-H19 0°; hydrogen bond O10-H···O6 1.69 Å | 0.0 |
| 2 | C1-N2-N4-C5 -63°; N2-N4-C5-O6 0°; N4-C5-N7-C8 0°; C5-N7-C8-O9 0°; N7-C8-O10-H19 180°; hydrogen bond N4-H···O9 1.95 Å | 12.3 |
| 3 | C1-N2-N4-C5 -121°; N2-N4-C5-O6 0°; N4-C5-N7-C8 0°; C5-N7-C8-O9 0°; N7-C8-O10-H19 180°; hydrogen bond N4-H···O9 1.93 Å | 20.5 |
| 4 | C1-N2-N4-C5 64°; N2-N4-C5-O6 0°; N4-C5-N7-C8 -180°; C5-N7-C8-O9 -180°; N7-C8-O10-H19 0°; hydrogen bond O10-H···O6 1.68 Å | 20.8 |
| 5 | C1-N2-N4-C5 -69°; N2-N4-C5-O6 -180°; N4-C5-N7-C8 -179°; C5-N7-C8-O9 180°; N7-C8-O10-H19 0°; hydrogen bond O10-H···O6 1.67 Å | 28.2 |

## COc1ccc(C[C@H](F)c2ccc(Cl)cc2)cc1

| conformer | shape | energy above the lowest (kJ/mol) |
| --- | --- | --- |
| 1 | C1-O2-C3-C4 1°; C5-C6-C7-C8 -96°; C6-C7-C8-F9 -175°; C7-C8-C10-C11 -91° | 0.0 |
| 2 | C1-O2-C3-C4 2°; C5-C6-C7-C8 -98°; C6-C7-C8-F9 -175°; C7-C8-C10-C11 -88° | 0.2 |
| 3 | C1-O2-C3-C4 179°; C5-C6-C7-C8 -94°; C6-C7-C8-F9 -175°; C7-C8-C10-C11 -92° | 0.6 |
| 4 | C1-O2-C3-C4 179°; C5-C6-C7-C8 -80°; C6-C7-C8-F9 66°; C7-C8-C10-C11 -87° | 1.3 |

## C[P@](CC#C[C@H]1CCCCCS1)[C@H]1CNCCC[C@H](N)C1

| conformer | shape | energy above the lowest (kJ/mol) |
| --- | --- | --- |
| 1 | C1-P2-C3-C4 180°; C1-P2-C13-C14 170°; C18-C19-N20-H49 -66° | 0.0 |
| 2 | C1-P2-C3-C4 65°; C1-P2-C13-C14 167°; C18-C19-N20-H49 -66° | 5.7 |
| 3 | C1-P2-C3-C4 -57°; C1-P2-C13-C14 164°; C18-C19-N20-H49 58° | 8.2 |
| 4 | C1-P2-C3-C4 -36°; C1-P2-C13-C14 72°; C18-C19-N20-H49 -67° | 9.6 |
| 5 | C1-P2-C3-C4 -34°; C1-P2-C13-C14 64°; C18-C19-N20-H49 -64° | 10.6 |